## Computed bonds broken and formed (gas phase, 298.15 K, bond dissociation enthalpies in kcal/mol, ±0.5 kcal/mol)

CN(C)c1cnon1 + ClCl → Cl + CN(CCl)c1cnon1: ΔH -31.6 kcal/mol
  broken: H-C in CN(C)c1cnon1 92.6, Cl-Cl in ClCl 57.8
  formed: H-Cl in Cl 103.0, C-Cl in CN(CCl)c1cnon1 79.0